Conformers (computed, gas phase, atoms numbered as in the SMILES, hydrogens last, ±0.004 eV):

Clc1ccc2cccc(Cc3ccccc3)c2c1:

conformer	shape	energy above the lowest (eV)
1	C8-C9-C10-C11 -110°; C9-C10-C11-C12 41°	0.000
2	C8-C9-C10-C11 110°; C9-C10-C11-C12 151°	0.000
3	C8-C9-C10-C11 1°; C9-C10-C11-C12 86°	0.022

NC(=O)[C@@H]1C=C[C@@H](c2ccc(Cl)cc2)C=C1:

conformer	shape	energy above the lowest (eV)
1	H17-N1-C2-O3 -174°; N1-C2-C4-C5 27°; C6-C7-C8-C9 -115°	0.000
2	H17-N1-C2-O3 -3°; N1-C2-C4-C5 -154°; C6-C7-C8-C9 -116°	0.101

N[C@H]1CC[C@@H](F)[C@H](N)C1:

conformer	shape	energy above the lowest (eV)
1	H10-N1-C2-C3 -179°; C5-C7-N8-H19 -60°; N1 on C2 axial; F6 on C5 equatorial; N8 on C7 equatorial	0.000
2	H10-N1-C2-C3 -57°; C5-C7-N8-H19 61°; N1 on C2 axial; F6 on C5 equatorial; N8 on C7 equatorial	0.033
3	H10-N1-C2-C3 -65°; C5-C7-N8-H19 -63°; N1 on C2 axial; F6 on C5 equatorial; N8 on C7 equatorial	0.044
4	H10-N1-C2-C3 56°; C5-C7-N8-H19 164°; N1 on C2 equatorial; F6 on C5 axial; N8 on C7 axial	0.072
5	H10-N1-C2-C3 -179°; C5-C7-N8-H19 -59°; N1 on C2 equatorial; F6 on C5 axial; N8 on C7 axial	0.082

N[C@H]1CC[C@@H](F)[C@@H](N)C1:

conformer	shape	energy above the lowest (eV)
1	H10-N1-C2-C3 56°; C5-C7-N8-H19 61°; N1 on C2 equatorial; F6 on C5 axial; N8 on C7 equatorial	0.000
2	H10-N1-C2-C3 180°; C5-C7-N8-H19 -59°; N1 on C2 equatorial; F6 on C5 axial; N8 on C7 equatorial	0.006
3	H10-N1-C2-C3 -63°; C5-C7-N8-H19 178°; N1 on C2 equatorial; F6 on C5 axial; N8 on C7 equatorial	0.006
4	H10-N1-C2-C3 55°; C5-C7-N8-H19 -61°; N1 on C2 equatorial; F6 on C5 axial; N8 on C7 equatorial	0.104
5	H10-N1-C2-C3 -63°; C5-C7-N8-H19 -178°; N1 on C2 equatorial; F6 on C5 axial; N8 on C7 equatorial	0.108

C[C@H](CC(F)(F)F)O/N=C/CN(C)c1nnsc1C#N:

conformer	shape	energy above the lowest (eV)
1	C1-C2-C3-C4 71°; C2-C3-C4-F5 52°; C1-C2-O8-N9 -168°; C2-O8-N9-C10 -171°; N9-C10-C11-N12 -3°	0.000
2	C1-C2-C3-C4 163°; C2-C3-C4-F5 63°; C1-C2-O8-N9 -76°; C2-O8-N9-C10 178°; N9-C10-C11-N12 108°	0.065
3	C1-C2-C3-C4 70°; C2-C3-C4-F5 -69°; C1-C2-O8-N9 -166°; C2-O8-N9-C10 178°; N9-C10-C11-N12 -115°	0.065
4	C1-C2-C3-C4 175°; C2-C3-C4-F5 70°; C1-C2-O8-N9 63°; C2-O8-N9-C10 -180°; N9-C10-C11-N12 -111°	0.072
5	C1-C2-C3-C4 73°; C2-C3-C4-F5 173°; C1-C2-O8-N9 65°; C2-O8-N9-C10 -178°; N9-C10-C11-N12 -110°	0.080

CSc1ccc2ccc(Br)nc2c1:

conformer	shape	energy above the lowest (eV)
1	C1-S2-C3-C4 -180°	0.000
2	C1-S2-C3-C4 -57°	0.098